Computed geometry (isolated molecules, Å, at the energy minimum):

CC(C)[C@@H]1NC(=O)[C@@H]1c1ccc(N)cc1, C12H16N2O

31
CC(C)[C@@H]1NC(=O)[C@@H]1c1ccc(N)cc1 C12H16N2O
H 0.727 0.638 -3.065
H 0.694 -1.097 -2.758
H 3.215 0.680 -2.393
C -2.088 0.530 0.207
H -4.205 -2.753 0.821
O 1.212 2.328 2.669
C 2.985 -0.080 -1.644
C 0.564 -0.120 -2.295
N 2.225 1.719 0.633
C 1.353 1.428 -0.512
H -3.959 -0.497 -0.001
H -0.467 -0.043 -1.952
H 3.136 -1.056 -2.103
H -3.056 -3.501 1.759
C 0.139 1.657 0.463
H 3.205 1.946 0.689
H 1.408 2.204 -1.283
C 1.216 1.978 1.518
C -2.969 -0.518 0.435
C -1.317 -1.587 1.809
C -0.445 -0.534 1.576
C 1.551 0.067 -1.150
H -0.412 2.560 0.200
C -0.808 0.538 0.759
H 3.701 0.017 -0.827
H -1.016 -2.403 2.453
H 0.529 -0.541 2.050
C -2.589 -1.597 1.234
H -2.403 1.358 -0.415
H 1.362 -0.694 -0.389
N -3.489 -2.627 1.516

Rotational constants (GHz): 0.922, 0.407, 0.335

C#CCC/N=C(/CC#CC)OC, C10H13NO

25
C#CCC/N=C(/CC#CC)OC C10H13NO
H -2.224 3.960 -1.456
H -1.525 -0.988 -1.745
C 0.121 -0.551 -0.535
C -1.035 1.035 -2.038
C -0.465 -2.057 2.683
H -1.392 -1.513 2.863
H 2.231 -0.321 -2.287
H 1.432 -2.472 5.865
C -1.359 2.186 -2.189
C 0.888 -2.358 4.961
H 1.445 1.265 -2.052
N -0.417 -1.168 0.429
C -1.769 3.576 -2.367
H -0.054 -0.713 -2.672
C -0.642 -0.359 -1.823
H 0.640 -0.320 2.040
C 0.363 -1.302 1.649
H -2.497 3.660 -3.172
C 2.027 0.479 -1.576
H -0.916 4.205 -2.613
H 1.295 -1.837 1.455
H -0.742 -3.031 2.278
H 2.967 0.885 -1.219
C 0.260 -2.232 3.939
O 1.368 -0.028 -0.418

Rotational constants (GHz): 1.756, 0.343, 0.321